**Enthalpies of isomers, computed (isolated molecules, 298.15 K)**

C15H17NOS (±0.8 kcal/mol):

isomer: enthalpy above the lowest of these (kcal/mol)
CO/C(CCc1ccccc1)=N/Cc1cccs1: 13.2
COc1ccc(CSCc2ccc(N)cc2)cc1: 2.9
CO/C(Cc1cccs1)=N/CCc1ccccc1: 12.3
Cc1ccc(Oc2cnccc2C(C)(C)S)cc1: 4.6
CCc1ccccc1Sc1cnc(C)c(CO)c1: 0.0
O=C(N[C@@]12CCC[C@@H]1CC2)c1cccc2c1CS2: 13.9

C6H8F3NO (±0.2 kcal/mol):

C=C(N)CO/C=C\C(F)(F)F: 1.9
C=C(N)CO/C=C/C(F)(F)F: 0.0

C14H21N3O3S (±0.3 kcal/mol):

C[C@@H]1CC[C@@H](NC(=O)Nc2ccccc2)C[C@H]1S(N)(=O)=O: 0.6
C[C@@H]1CC[C@H](NC(=O)Nc2ccccc2)C[C@@H]1S(N)(=O)=O: 0.7
C[C@@H]1CC[C@H](NC(=O)Nc2ccccc2)C[C@H]1S(N)(=O)=O: 0.0
C[C@@H]1CC[C@@H](NC(=O)Nc2ccccc2)C[C@@H]1S(N)(=O)=O: 3.0

C10H9ClO3 (±0.6 kcal/mol):

O=C(Cl)/C=C/[C@@H](O)Oc1ccccc1: 21.9
O=C(O)CO/C=C\c1ccc(Cl)cc1: 15.4
O=C1OC[C@@H](Cl)[C@@H]1Oc1ccccc1: 13.2
CC(=O)COC(=O)c1cccc(Cl)c1: 0.0
O=C(CCO)C(=O)c1ccc(Cl)cc1: 15.1

C11H9F (±0.2 kcal/mol):

C#C/C=C(/C)c1ccc(F)cc1: 1.2
C#C/C=C(\C)c1ccc(F)cc1: 0.0

C11H19NO (±0.2 kcal/mol):

CO[C@@]1(C(C)C)CCCC[C@H]1C#N: 1.6
CO[C@@]1(C(C)C)CCCC[C@@H]1C#N: 0.0

C8H16N2 (±0.2 kcal/mol):

CN(/C=C\N)CC1CCC1: 0.0
CN(/C=C/N)CC1CCC1: 3.0

C12H13NO (±0.6 kcal/mol):

CCc1cc(Cc2ccccc2)no1: 41.8
COCc1ccc(-c2ccccc2)[nH]1: 28.3
C#CC/C(=N\Cc1ccccc1)OC: 71.8
CCc1cc2cccc(C(C)=O)c2[nH]1: 0.0
COc1ccc2c(C3CC3)c[nH]c2c1: 42.4
C#CC[C@@H](CCc1ccccc1)N=O: 106.2